Calculated conformers (gas phase, atoms numbered as in the SMILES, hydrogens last, ±0.1 kcal/mol)

C=C[C@H](CF)C[C@H](C=C)C(N)=O:

conformer,shape,ΔE (kcal/mol)
1,C1-C2-C3-C4 -113°; C2-C3-C4-F5 177°; C2-C3-C6-C7 -64°; C3-C6-C7-C8 -65°; C6-C7-C8-C9 124°,0.00
2,C1-C2-C3-C4 11°; C2-C3-C4-F5 168°; C2-C3-C6-C7 -169°; C3-C6-C7-C8 179°; C6-C7-C8-C9 113°,0.95
3,C1-C2-C3-C4 -123°; C2-C3-C4-F5 -70°; C2-C3-C6-C7 174°; C3-C6-C7-C8 -179°; C6-C7-C8-C9 -112°,1.78
4,C1-C2-C3-C4 -115°; C2-C3-C4-F5 171°; C2-C3-C6-C7 -173°; C3-C6-C7-C8 179°; C6-C7-C8-C9 -1°,2.22
5,C1-C2-C3-C4 5°; C2-C3-C4-F5 -61°; C2-C3-C6-C7 69°; C3-C6-C7-C8 -156°; C6-C7-C8-C9 119°,2.54

C=C[C@H](CF)C[C@@H](C=C)[C@H]1CO1:

conformer,shape,ΔE (kcal/mol)
1,C1-C2-C3-C4 -107°; C2-C3-C4-F5 179°; C2-C3-C6-C7 -65°; C3-C6-C7-C8 173°; C6-C7-C8-C9 3°,0.00
2,C1-C2-C3-C4 -120°; C2-C3-C4-F5 -69°; C2-C3-C6-C7 179°; C3-C6-C7-C8 58°; C6-C7-C8-C9 -121°,0.16
3,C1-C2-C3-C4 -120°; C2-C3-C4-F5 -69°; C2-C3-C6-C7 179°; C3-C6-C7-C8 58°; C6-C7-C8-C9 -127°,0.41
4,C1-C2-C3-C4 -116°; C2-C3-C4-F5 63°; C2-C3-C6-C7 -57°; C3-C6-C7-C8 177°; C6-C7-C8-C9 -113°,0.64
5,C1-C2-C3-C4 104°; C2-C3-C4-F5 171°; C2-C3-C6-C7 -65°; C3-C6-C7-C8 175°; C6-C7-C8-C9 -115°,1.63

C=C[C@H](CF)C[C@@H](C=C)[C@@H]1CO1:

conformer,shape,ΔE (kcal/mol)
1,C1-C2-C3-C4 -128°; C2-C3-C4-F5 61°; C2-C3-C6-C7 -68°; C3-C6-C7-C8 174°; C6-C7-C8-C9 -118°,0.00
2,C1-C2-C3-C4 -115°; C2-C3-C4-F5 172°; C2-C3-C6-C7 -171°; C3-C6-C7-C8 63°; C6-C7-C8-C9 -116°,0.31
3,C1-C2-C3-C4 -124°; C2-C3-C4-F5 -178°; C2-C3-C6-C7 77°; C3-C6-C7-C8 178°; C6-C7-C8-C9 -117°,0.53
4,C1-C2-C3-C4 -120°; C2-C3-C4-F5 -68°; C2-C3-C6-C7 -180°; C3-C6-C7-C8 53°; C6-C7-C8-C9 -124°,0.55
5,C1-C2-C3-C4 2°; C2-C3-C4-F5 64°; C2-C3-C6-C7 -169°; C3-C6-C7-C8 59°; C6-C7-C8-C9 -122°,1.32

C=C[C@@H](CCl)C[C@H](C=C)CF:

conformer,shape,ΔE (kcal/mol)
1,C1-C2-C3-C4 112°; C2-C3-C4-Cl5 -175°; C2-C3-C6-C7 58°; C3-C6-C7-C8 -179°; C6-C7-C8-C9 115°,0.00
2,C1-C2-C3-C4 -3°; C2-C3-C4-Cl5 74°; C2-C3-C6-C7 176°; C3-C6-C7-C8 -57°; C6-C7-C8-C9 125°,0.40
3,C1-C2-C3-C4 -6°; C2-C3-C4-Cl5 -175°; C2-C3-C6-C7 -59°; C3-C6-C7-C8 -74°; C6-C7-C8-C9 137°,0.62
4,C1-C2-C3-C4 118°; C2-C3-C4-Cl5 68°; C2-C3-C6-C7 -177°; C3-C6-C7-C8 -65°; C6-C7-C8-C9 -16°,0.66
5,C1-C2-C3-C4 -108°; C2-C3-C4-Cl5 68°; C2-C3-C6-C7 64°; C3-C6-C7-C8 176°; C6-C7-C8-C9 115°,1.39

C=C[C@H](CF)C[C@H](C=C)CF:

conformer,shape,ΔE (kcal/mol)
1,C1-C2-C3-C4 -118°; C2-C3-C4-F5 -63°; C2-C3-C6-C7 -64°; C3-C6-C7-C8 -64°; C6-C7-C8-C9 119°,0.00
2,C1-C2-C3-C4 -112°; C2-C3-C4-F5 177°; C2-C3-C6-C7 -69°; C3-C6-C7-C8 -71°; C6-C7-C8-C9 -13°,0.17
3,C1-C2-C3-C4 -121°; C2-C3-C4-F5 -62°; C2-C3-C6-C7 -62°; C3-C6-C7-C8 -66°; C6-C7-C8-C9 -20°,1.68
4,C1-C2-C3-C4 -116°; C2-C3-C4-F5 -61°; C2-C3-C6-C7 -58°; C3-C6-C7-C8 -57°; C6-C7-C8-C9 -111°,1.70
5,C1-C2-C3-C4 -120°; C2-C3-C4-F5 61°; C2-C3-C6-C7 -67°; C3-C6-C7-C8 -73°; C6-C7-C8-C9 -8°,2.03

C=C[C@@H](CF)C[C@H](C=C)CF:

conformer,shape,ΔE (kcal/mol)
1,C1-C2-C3-C4 112°; C2-C3-C4-F5 -180°; C2-C3-C6-C7 58°; C3-C6-C7-C8 -179°; C6-C7-C8-C9 116°,0.00
2,C1-C2-C3-C4 -10°; C2-C3-C4-F5 73°; C2-C3-C6-C7 176°; C3-C6-C7-C8 -58°; C6-C7-C8-C9 122°,0.38
3,C1-C2-C3-C4 -115°; C2-C3-C4-F5 -163°; C2-C3-C6-C7 172°; C3-C6-C7-C8 -64°; C6-C7-C8-C9 119°,0.38
4,C1-C2-C3-C4 117°; C2-C3-C4-F5 -67°; C2-C3-C6-C7 156°; C3-C6-C7-C8 -72°; C6-C7-C8-C9 -8°,1.15
5,C1-C2-C3-C4 116°; C2-C3-C4-F5 -63°; C2-C3-C6-C7 56°; C3-C6-C7-C8 -177°; C6-C7-C8-C9 116°,1.21